# Calculated proton affinities (gas phase, 298.15 K, machine-learned potential, ±0.02 eV)

## COCC(C)(C)c1ccccc1

ion formed: atom, proton affinity (eV)
C[OH+]CC(C)(C)c1ccccc1: O, 8.835

## CC(C(=O)O)c1ccccc1

CC(C(O)=[OH+])c1ccccc1: O, 8.644

## CC(C)c1cccc(C(C)C)n1

CC(C)c1cccc(C(C)C)[nH+]1: N, 10.099

## O=S(=O)(NCS)c1cccc(O)c1

O=S(=[OH+])(NCS)c1cccc(O)c1: O, 8.511
O=S(=O)(NC[SH2+])c1cccc(O)c1: S, 8.449
O=S(=O)(NCS)c1cccc([OH2+])c1: O, 7.470